Electron affinities of radicals, calculated (isolated molecules, 298.15 K, ±2 kJ/mol):

radical: anion, electron affinity (kJ/mol)
[C]#CCCC(C)C(C)=O: [C-]#CCCC(C)C(C)=O, 303.3
C#CCC[C](C)C(C)=O: C#CCC[C-](C)C(C)=O, 153.3
C#CCCC(C)C([CH2])=O: C#CCCC(C)C([CH2-])=O, 199.5
[C]#CCC(=O)NCC(=O)O: [C-]#CCC(=O)NCC(=O)O, 375.6
C#C[CH]C(=O)NCC(=O)O: C#C[CH-]C(=O)NCC(=O)O, 263.8
C#CCC(=O)[N]CC(=O)O: C#CCC(=O)[N-]CC(=O)O, 371.3
C#CCC(=O)N[CH]C(=O)O: C#CCC(=O)N[CH-]C(=O)O, 177.4
C#CCC(=O)NCC([O])=O: C#CCC(=O)NCC(=O)[O-], 392.2
[CH2]C(=O)c1cccc(C(=O)CC(=O)O)c1: [CH2-]C(=O)c1cccc(C(=O)CC(=O)O)c1, 257.6
CC(=O)c1cccc(C(=O)[CH]C(=O)O)c1: CC(=O)c1cccc(C(=O)[CH-]C(=O)O)c1, 348.8
CC(=O)c1cccc(C(=O)CC([O])=O)c1: CC(=O)c1cccc(C(=O)CC(=O)[O-])c1, 391.6
[NH]c1ccc(Br)nc1: [NH-]c1ccc(Br)nc1, 212.3
[CH2]C(=O)NC1CCCCC1C: [CH2-]C(=O)NC1CCCCC1C, 155.0
CC(=O)[N]C1CCCCC1C: CC(=O)[N-]C1CCCCC1C, 261.5
N#C[C](O)Cc1ccccc1: N#C[C-](O)Cc1ccccc1, 123.0
N#CC([O])Cc1ccccc1: N#CC([O-])Cc1ccccc1, 294.4